Enthalpies of homolysis, computed (gas phase, 298.15 K, ±0.5 kcal/mol)

O=CCc1ccco1

bond: radicals formed; enthalpy of homolysis (kcal/mol)
- C-H: O=CCc1cc[c]o1 + [H] (hydrogen atom); 120.1
- C-H: O=CCc1c[c]co1 + [H] (hydrogen atom); 120.1
- C-H: O=CCc1[c]cco1 + [H] (hydrogen atom); 120.0
- C-C: [CH2]C=O + [c]1ccco1; 104.1
- C-H: O=[C]Cc1ccco1 + [H] (hydrogen atom); 90.1
- C-H: O=C[CH]c1ccco1 + [H] (hydrogen atom); 77.6
- C-C: [CH]=O (formyl radical) + [CH2]c1ccco1; 67.3

O=CCc1cccs1

- C-H: O=CCc1cc[c]s1 + [H] (hydrogen atom); 117.7
- C-H: O=CCc1c[c]cs1 + [H] (hydrogen atom); 115.5
- C-H: O=CCc1[c]ccs1 + [H] (hydrogen atom); 115.4
- C-C: [CH2]C=O + [c]1cccs1; 100.0
- C-H: O=[C]Cc1cccs1 + [H] (hydrogen atom); 89.6
- C-H: O=C[CH]c1cccs1 + [H] (hydrogen atom); 78.5
- C-C: [CH]=O (formyl radical) + [CH2]c1cccs1; 67.8

C#CC(=S)CC(=O)OC

- C-H: [C]#CC(=S)CC(=O)OC + [H] (hydrogen atom); 128.2
- C-C: [C]#C + COC(=O)C[C]=S; 118.9
- C-H: C#CC(=S)CC(=O)O[CH2] + [H] (hydrogen atom); 99.8
- C-O: C#CC(=S)C[C]=O + C[O] (methoxy radical); 99.3
- C-O: C#CC(=S)CC([O])=O + [CH3] (methyl radical); 88.7
- C-H: C#CC(=S)[CH]C(=O)OC + [H] (hydrogen atom); 83.4
- C-C: C#CC([CH2])=S + CO[C]=O; 73.4
- C-C: C#C[C]=S + [CH2]C(=O)OC; 71.5